Conformers of CCO[C@]1(OC)CC[C@@H](Cl)C[C@H]1N, calculated (isolated molecules, atoms numbered as in the SMILES, hydrogens last, from a machine-learned potential, ±0.4 kJ/mol)

conformer: shape, ΔE (kJ/mol)
- 1: C1-C2-O3-C4 -168°; C2-O3-C4-O5 61°; O3-C4-O5-C6 55°; C11-C12-N13-H30 46°; O3 on C4 axial; O5 on C4 equatorial; Cl10 on C9 axial; N13 on C12 axial, 0.00
- 2: C1-C2-O3-C4 161°; C2-O3-C4-O5 -58°; O3-C4-O5-C6 -61°; C11-C12-N13-H30 54°; O3 on C4 axial; O5 on C4 equatorial; Cl10 on C9 axial; N13 on C12 axial, 3.36
- 3: C1-C2-O3-C4 -166°; C2-O3-C4-O5 60°; O3-C4-O5-C6 52°; C11-C12-N13-H30 -63°; O3 on C4 equatorial; O5 on C4 axial; Cl10 on C9 equatorial; N13 on C12 equatorial, 3.58
- 4: C1-C2-O3-C4 -173°; C2-O3-C4-O5 -173°; O3-C4-O5-C6 -62°; C11-C12-N13-H30 177°; O3 on C4 equatorial; O5 on C4 axial; Cl10 on C9 equatorial; N13 on C12 equatorial, 8.94
- 5: C1-C2-O3-C4 110°; C2-O3-C4-O5 57°; O3-C4-O5-C6 52°; C11-C12-N13-H30 172°; O3 on C4 equatorial; O5 on C4 axial; Cl10 on C9 equatorial; N13 on C12 equatorial, 11.58